## Heats of reaction, computed (isolated molecules, 298.15 K, ±0.03 eV)

| reaction | type | ΔH (eV) | Gibbs energy of reaction (eV) | log10 K |
| --- | --- | --- | --- | --- |
| N#CCC(=S)OCO = N#CCC(=S)OC=O + [H][H] | loss of hydrogen from the alcohol | 0.764 | 0.352 | -5.9 |
| COC(=O)c1ccc2c(C(F)(F)F)c[nH]c2c1 + O = CO + O=C(O)c1ccc2c(C(F)(F)F)c[nH]c2c1 | hydrolysis of the C(=O)-O bond | 0.215 | 0.160 | -2.7 |
| C#CC=CC=O + C=CC=C = C#CC1CC=CCC1C=O | Diels-Alder reaction with 1,3-butadiene | -1.535 | -0.895 | 15.1 |